Calculated isomers (isolated molecules, 298.15 K):

C12H20BN3O5S (±0.3 kcal/mol):

{"isomer": "O=S(=O)(c1nn[nH]c1B(O)O)[C@@H]1CCC[C@H]2OCCC[C@@H]2C1", "relative_enthalpy_kcal_per_mol": 0.0}
{"isomer": "O=S(=O)(c1nn[nH]c1B(O)O)[C@@H]1CCC[C@@H]2OCCC[C@H]2C1", "relative_enthalpy_kcal_per_mol": 1.5}
{"isomer": "O=S(=O)(c1nn[nH]c1B(O)O)[C@@H]1CCC[C@H]2OCCC[C@H]2C1", "relative_enthalpy_kcal_per_mol": 1.5}
{"isomer": "O=S(=O)(c1nn[nH]c1B(O)O)[C@@H]1CCC[C@@H]2OCCC[C@@H]2C1", "relative_enthalpy_kcal_per_mol": 4.3}

C9H13OP (±0.2 kcal/mol):

{"isomer": "C[C@@H](O)[P@](C)c1ccccc1", "relative_enthalpy_kcal_per_mol": 0.0}
{"isomer": "C[C@@H](O)[P@@](C)c1ccccc1", "relative_enthalpy_kcal_per_mol": 0.1}

C18H17NO3S (±1 kcal/mol):

{"isomer": "C=Cc1ccccc1OC(=O)c1cc(C)c([C@@H](S)C(C)=O)cn1", "relative_enthalpy_kcal_per_mol": 0.0}
{"isomer": "O=C(Oc1ccccc1)c1ccc(/C=N/[C@@H]2CCOCS2)cc1", "relative_enthalpy_kcal_per_mol": 3.9}

C9H12O2SSi (±0.6 kcal/mol):

{"isomer": "O=C(COc1ccccc1)SC[SiH3]", "relative_enthalpy_kcal_per_mol": 0.0}
{"isomer": "[SiH3]CC(=S)OCOc1ccccc1", "relative_enthalpy_kcal_per_mol": 7.5}
{"isomer": "C=C[C@@H]([SiH3])OC(=O)Cc1cccs1", "relative_enthalpy_kcal_per_mol": 9.4}
{"isomer": "CS(=O)(=O)/C=C/c1cccc([SiH3])c1", "relative_enthalpy_kcal_per_mol": 10.9}
{"isomer": "[SiH3]COC(=S)COc1ccccc1", "relative_enthalpy_kcal_per_mol": 17.9}